Reaction enthalpies from bond strengths (calculated, isolated molecules, 298.15 K, bond dissociation enthalpies in kJ/mol, machine-learned potential, ±2 kJ/mol)

CC(=[N+]=[N-])c1ccc(F)cc1 + hydrogen chloride, Cl -> [N-]=[N+]=C(CCl)c1ccc(F)cc1 + hydrogen, [H][H]; broken C-H in CC(=[N+]=[N-])c1ccc(F)cc1 319.8, Cl-H in hydrogen chloride, Cl 431.1; formed C-Cl in [N-]=[N+]=C(CCl)c1ccc(F)cc1 245.9, H-H in hydrogen, [H][H] 435.4; ΔH 750.9 - 681.3 = 69.6 kJ/mol